## Acidities (computed, gas phase, 298.15 K, machine-learned potential, ±0.02 eV)

### CN(C)CC(=O)Cl

| ion formed | atom | deprotonation enthalpy (eV) |
| --- | --- | --- |
| CN(C)[CH-]C(=O)Cl | C | 15.171 |

### C=CCC=NCC#N

| ion formed | atom | deprotonation enthalpy (eV) |
| --- | --- | --- |
| C=CCC=N[CH-]C#N | C | 15.339 |

### CC(=O)Oc1ccccc1O

| ion formed | atom | deprotonation enthalpy (eV) |
| --- | --- | --- |
| CC(=O)Oc1ccccc1[O-] | O | 14.771 |
| [CH2-]C(=O)Oc1ccccc1O | C | 15.507 |

### CC(=O)CN(C)C(=O)CNC(C)=O

| ion formed | atom | deprotonation enthalpy (eV) |
| --- | --- | --- |
| CC(=O)[CH-]N(C)C(=O)CNC(C)=O | C | 14.754 |
| [CH2-]C(=O)CN(C)C(=O)CNC(C)=O | C | 14.879 |
| CC(=O)CN(C)C(=O)C[N-]C(C)=O | N | 15.062 |
| CC(=O)CN(C)C(=O)[CH-]NC(C)=O | C | 15.528 |